Molecules in contact (calculated, gas phase, best geometry found, against the relaxed molecules far apart, machine-learned potential, ±0.4 kJ/mol)

pair: energy gained on contact (kJ/mol)
- CC(O)(O)[SiH3] with methyl formate (COC=O): 28.5